Relaxed molecules: calculated positions (Å); atoms in the order of the SMILES, hydrogens last

O=C(F)Cc1ccc(C(F)(F)F)cc1

atom x y z
O1 1.519 -0.954 -2.861
C2 1.290 0.190 -3.042
F3 1.628 0.785 -4.208
C4 0.639 1.190 -2.128
C5 0.210 0.595 -0.820
C6 1.126 0.445 0.220
C7 0.740 -0.126 1.423
C8 -0.574 -0.550 1.592
C9 -0.997 -1.117 2.915
F10 -2.104 -1.859 2.813
F11 -1.255 -0.149 3.806
F12 -0.046 -1.889 3.450
C13 -1.497 -0.406 0.566
C14 -1.100 0.164 -0.638
H15 1.354 2.002 -1.986
H16 -0.205 1.617 -2.671
H17 2.149 0.771 0.086
H18 1.454 -0.244 2.225
H19 -2.515 -0.740 0.701
H20 -1.817 0.272 -1.441

Bonds of each atom but hydrogen, with their lengths:
O1: C2 1.181
C2: O1 1.181, F3 1.352, C4 1.503
F3: C2 1.352
C4: C2 1.503, C5 1.500, H15 1.091, H16 1.091
C5: C4 1.500, C6 1.394, C14 1.391
C6: C5 1.394, C7 1.386, H17 1.082
C7: C6 1.386, C8 1.391, H18 1.080
C8: C7 1.391, C9 1.500, C13 1.388
C9: C8 1.500, F10 1.337, F11 1.341, F12 1.337
F10: C9 1.337
F11: C9 1.341
F12: C9 1.337
C13: C8 1.388, C14 1.390, H19 1.080
C14: C5 1.391, C13 1.390, H20 1.082

Double bond: O1=C2
Aromatic bonds: C5:C6, C5:C14, C6:C7, C7:C8, C8:C13, C13:C14

C#C/C=C\O[C@@H](C#N)C=C

atom x y z
C1 -3.544 1.669 -0.206
C2 -2.846 1.131 0.619
C3 -2.043 0.507 1.611
C4 -0.821 0.016 1.378
O5 -0.273 0.044 0.134
C6 1.134 -0.145 0.092
C7 1.503 -1.486 0.584
N8 1.790 -2.529 0.990
C9 1.573 0.087 -1.323
C10 2.296 -0.766 -2.040
H11 -4.156 2.138 -0.935
H12 -2.439 0.412 2.612
H13 -0.239 -0.460 2.158
H14 1.614 0.588 0.750
H15 1.248 1.035 -1.728
H16 2.587 -0.522 -3.051
H17 2.615 -1.720 -1.642

Bonds of each atom but hydrogen, with their lengths:
C1: C2 1.207, H11 1.061
C2: C1 1.207, C3 1.421
C3: C2 1.421, C4 1.337, H12 1.081
C4: C3 1.337, O5 1.360, H13 1.083
O5: C4 1.360, C6 1.420
C6: O5 1.420, C7 1.475, C9 1.500, H14 1.096
C7: C6 1.475, N8 1.155
N8: C7 1.155
C9: C6 1.500, C10 1.328, H15 1.081
C10: C9 1.328, H16 1.080, H17 1.082

Double bonds: C3=C4, C9=C10
Triple bonds: C1#C2, C7#N8

C6 [C@@H]: H14, C7, C9 clockwise seen from O5
C3=C4 Z: C2 and O5 on the same side

COC(CS)(OC)C1CC1

atom x y z
C1 -1.708 0.109 -1.478
O2 -1.102 0.925 -0.488
C3 -0.003 0.342 0.174
C4 0.422 1.378 1.213
S5 -0.791 1.690 2.518
O6 1.055 0.087 -0.727
C7 1.544 1.208 -1.447
C8 -0.351 -0.983 0.806
C9 0.741 -1.899 1.279
C10 -0.102 -2.283 0.097
H11 -0.973 -0.237 -2.206
H12 -2.202 -0.753 -1.034
H13 -2.444 0.734 -1.974
H14 1.318 1.015 1.717
H15 0.654 2.317 0.719
H16 -1.748 2.141 1.702
H17 0.727 1.831 -1.810
H18 2.096 0.808 -2.291
H19 2.218 1.814 -0.840
H20 -1.230 -0.926 1.431
H21 1.758 -1.600 1.071
H22 0.587 -2.417 2.213
H23 -0.836 -3.064 0.226
H24 0.368 -2.235 -0.872

Bonds of each atom but hydrogen, with their lengths:
C1: O2 1.419, H11 1.091, H12 1.088, H13 1.086
O2: C1 1.419, C3 1.409
C3: O2 1.409, C4 1.528, O6 1.413, C8 1.509
C4: C3 1.528, S5 1.809, H14 1.090, H15 1.086
S5: C4 1.809, H16 1.336
O6: C3 1.413, C7 1.419
C7: O6 1.419, H17 1.090, H18 1.085, H19 1.091
C8: C3 1.509, C9 1.502, C10 1.502, H20 1.080
C9: C8 1.502, C10 1.502, H21 1.080, H22 1.079
C10: C8 1.502, C9 1.502, H23 1.080, H24 1.078

C[S@@](=O)c1nccc(-c2ccc(C#N)cc2)n1

atom x y z
C1 -3.925 -0.014 2.455
S2 -2.396 -0.811 2.981
O3 -2.347 -2.135 2.339
C4 -1.331 0.321 2.038
N5 -1.320 1.579 2.477
C6 -0.482 2.385 1.823
C7 0.311 1.945 0.773
C8 0.202 0.608 0.399
C9 0.979 0.002 -0.704
C10 1.029 -1.391 -0.814
C11 1.755 -1.986 -1.831
C12 2.434 -1.192 -2.758
C13 3.184 -1.806 -3.814
N14 3.790 -2.301 -4.668
C15 2.382 0.199 -2.662
C16 1.658 0.789 -1.638
N17 -0.632 -0.213 1.058
H18 -3.904 1.028 2.763
H19 -4.732 -0.548 2.950
H20 -4.009 -0.117 1.375
H21 -0.442 3.414 2.157
H22 0.995 2.623 0.288
H23 0.489 -1.989 -0.095
H24 1.799 -3.062 -1.917
H25 2.902 0.806 -3.388
H26 1.613 1.866 -1.586

Bonds of each atom but hydrogen, with their lengths:
C1: S2 1.803, H18 1.087, H19 1.087, H20 1.088
S2: C1 1.803, O3 1.472, C4 1.818
O3: S2 1.472
C4: S2 1.818, N5 1.332, N17 1.317
N5: C4 1.332, C6 1.334
C6: N5 1.334, C7 1.387, H21 1.083
C7: C6 1.387, C8 1.393, H22 1.078
C8: C7 1.393, C9 1.479, N17 1.343
C9: C8 1.479, C10 1.398, C16 1.397
C10: C9 1.398, C11 1.384, H23 1.080
C11: C10 1.384, C12 1.397, H24 1.080
C12: C11 1.397, C13 1.433, C15 1.395
C13: C12 1.433, N14 1.158
N14: C13 1.158
C15: C12 1.395, C16 1.386, H25 1.080
C16: C9 1.397, C15 1.386, H26 1.079
N17: C4 1.317, C8 1.343

Double bond: S2=O3
Triple bond: C13#N14
Aromatic bonds: C4:N5, C4:N17, N5:C6, C6:C7, C7:C8, C8:N17, C9:C10, C9:C16, C10:C11, C11:C12, C12:C15, C15:C16